# Deprotonation enthalpies, computed (isolated molecules, 298.15 K, machine-learned potential, ±3 kJ/mol)

## NS(=O)(=O)COc1ccon1

ion formed: atom | deprotonation enthalpy (kJ/mol)
- [NH-]S(=O)(=O)COc1ccon1: N | 1410
- NS(=O)(=O)[CH-]Oc1ccon1: C | 1502

## NS(=O)(=O)CS(=O)(=O)c1ccncc1C(=O)O

- NS(=O)(=O)CS(=O)(=O)c1ccncc1C(=O)[O-]: O | 1330
- NS(=O)(=O)[CH-]S(=O)(=O)c1ccncc1C(=O)O: C | 1359
- [NH-]S(=O)(=O)CS(=O)(=O)c1ccncc1C(=O)O: N | 1380

## NS(=O)(=O)CSC1CCC1

- [NH-]S(=O)(=O)CSC1CCC1: N | 1429
- NS(=O)(=O)[CH-]SC1CCC1: C | 1489

## NS(=O)(=O)Cc1c(O)ncnc1CC(=O)O

- NS(=O)(=O)Cc1c([O-])ncnc1CC(=O)O: O | 1332
- NS(=O)(=O)Cc1c(O)ncnc1CC(=O)[O-]: O | 1350
- [NH-]S(=O)(=O)Cc1c(O)ncnc1CC(=O)O: N | 1390
- NS(=O)(=O)Cc1c(O)ncnc1[CH-]C(=O)O: C | 1397
- NS(=O)(=O)[CH-]c1c(O)ncnc1CC(=O)O: C | 1441

## NS(=O)(=O)c1[nH]nnc1C(=O)O

- NS(=O)(=O)c1[n-]nnc1C(=O)O: N | 1301
- [NH-]S(=O)(=O)c1[nH]nnc1C(=O)O: N | 1328
- NS(=O)(=O)c1[nH]nnc1C(=O)[O-]: O | 1340

## NS(=O)(=O)c1c(O)cccc1OC(F)(F)F

- NS(=O)(=O)c1c([O-])cccc1OC(F)(F)F: O | 1368
- [NH-]S(=O)(=O)c1c(O)cccc1OC(F)(F)F: N | 1372

## NS(=O)(=O)c1c(O)cnc2c(OC(F)(F)F)c(S)c(O)cc12

- NS(=O)(=O)c1c(O)cnc2c(OC(F)(F)F)c([S-])c(O)cc12: S | 1305
- NS(=O)(=O)c1c([O-])cnc2c(OC(F)(F)F)c(S)c(O)cc12: O | 1319
- NS(=O)(=O)c1c(O)cnc2c(OC(F)(F)F)c(S)c([O-])cc12: O | 1327
- [NH-]S(=O)(=O)c1c(O)cnc2c(OC(F)(F)F)c(S)c(O)cc12: N | 1332

## NS(=O)(=O)c1cc(C(F)(F)F)ncc1C(O)=NO

- [NH-]S(=O)(=O)c1cc(C(F)(F)F)ncc1C(O)=NO: N | 1304
- NS(=O)(=O)c1cc(C(F)(F)F)ncc1C([O-])=NO: O | 1325
- NS(=O)(=O)c1cc(C(F)(F)F)ncc1C(O)=N[O-]: O | 1350